Calculated tautomers (isolated molecules, 298.15 K, from a machine-learned potential, ±2 kJ/mol)

tautomer A: tautomer B, ΔH (A to B) (kJ/mol), ΔG (A to B) (kJ/mol)
- C=C(O)OC=C(O)N(C)C=C(N)O: CC(=O)OCC(=O)N(C)CC(N)=O, -295, -295
- CC(=O)OCC(=O)N(C)CC(=N)O: CC(=O)OCC(=O)N(C)CC(N)=O, -59, -59
- C=C(O)OCC(=O)N(C)CC(N)=O: CC(=O)OCC(=O)N(C)CC(N)=O, -111, -115
- C=C(O)OC=C(O)N(C)CC(=N)O: CC(=O)OCC(=O)N(C)CC(N)=O, -261, -262
- COC(O)=C1C=NC(=S)C=N1: COC(=O)c1cnc(S)cn1, -108, -110
- COC(=O)c1c[nH]c(=S)cn1: COC(=O)c1cnc(S)cn1, -5, -7
- COC(=O)C1C=NC(=S)C=N1: COC(=O)c1cnc(S)cn1, -115, -116
- NCCNC(O)=NCCc1ccccc1: NCCNC(=O)NCCc1ccccc1, -66, -66
- NCCN=C(O)NCCc1ccccc1: NCCNC(=O)NCCc1ccccc1, -55, -58
- Fc1ccc(CC=S)cc1: Fc1ccc(C=CS)cc1, -14, -16